Computed bond dissociation enthalpies (isolated molecules, 298.15 K, some bonds left out, from a machine-learned potential, ±2 kJ/mol)

CCCCC(=O)OO

{"bond": "O-O", "radicals_formed": "CCCCC([O])=O + [OH]", "bond_dissociation_enthalpy_kj_per_mol": 193.0}
{"bond": "C-O", "radicals_formed": "CCCC[C]=O + [O]O", "bond_dissociation_enthalpy_kj_per_mol": 347.1}
{"bond": "C-C", "radicals_formed": "[CH2]CC + [CH2]C(=O)OO", "bond_dissociation_enthalpy_kj_per_mol": 362.2}
{"bond": "C-C", "radicals_formed": "[CH2]C + [CH2]CC(=O)OO", "bond_dissociation_enthalpy_kj_per_mol": 375.1}
{"bond": "C-C", "radicals_formed": "[CH3] + [CH2]CCC(=O)OO", "bond_dissociation_enthalpy_kj_per_mol": 377.5}
{"bond": "C-H", "radicals_formed": "CCC[CH]C(=O)OO + [H]", "bond_dissociation_enthalpy_kj_per_mol": 395.6}
{"bond": "O-H", "radicals_formed": "CCCCC(=O)O[O] + [H]", "bond_dissociation_enthalpy_kj_per_mol": 404.6}
{"bond": "C-H", "radicals_formed": "C[CH]CCC(=O)OO + [H]", "bond_dissociation_enthalpy_kj_per_mol": 414.9}
{"bond": "C-H", "radicals_formed": "CC[CH]CC(=O)OO + [H]", "bond_dissociation_enthalpy_kj_per_mol": 419.5}
{"bond": "C-H", "radicals_formed": "[CH2]CCCC(=O)OO + [H]", "bond_dissociation_enthalpy_kj_per_mol": 425.0}

CCCCCCBr

{"bond": "C-Br", "radicals_formed": "[CH2]CCCCC + [Br]", "bond_dissociation_enthalpy_kj_per_mol": 298.8}
{"bond": "C-C", "radicals_formed": "[CH2]CCC + [CH2]CBr", "bond_dissociation_enthalpy_kj_per_mol": 364.4}
{"bond": "C-C", "radicals_formed": "[CH2]C + [CH2]CCCBr", "bond_dissociation_enthalpy_kj_per_mol": 369.7}
{"bond": "C-C", "radicals_formed": "[CH2]CC + [CH2]CCBr", "bond_dissociation_enthalpy_kj_per_mol": 373.1}
{"bond": "C-C", "radicals_formed": "[CH3] + [CH2]CCCCBr", "bond_dissociation_enthalpy_kj_per_mol": 374.3}
{"bond": "C-C", "radicals_formed": "[CH2]CCCC + [CH2]Br", "bond_dissociation_enthalpy_kj_per_mol": 375.9}
{"bond": "C-H", "radicals_formed": "CCCC[CH]CBr + [H]", "bond_dissociation_enthalpy_kj_per_mol": 401.4}
{"bond": "C-H", "radicals_formed": "CCCCC[CH]Br + [H]", "bond_dissociation_enthalpy_kj_per_mol": 412.9}
{"bond": "C-H", "radicals_formed": "C[CH]CCCCBr + [H]", "bond_dissociation_enthalpy_kj_per_mol": 413.3}
{"bond": "C-H", "radicals_formed": "CC[CH]CCCBr + [H]", "bond_dissociation_enthalpy_kj_per_mol": 414.2}
{"bond": "C-H", "radicals_formed": "CCC[CH]CCBr + [H]", "bond_dissociation_enthalpy_kj_per_mol": 414.8}
{"bond": "C-H", "radicals_formed": "[CH2]CCCCCBr + [H]", "bond_dissociation_enthalpy_kj_per_mol": 424.4}

CCCCCCC(C)C

{"bond": "C-C", "radicals_formed": "[CH2]CCCCC + C[CH]C", "bond_dissociation_enthalpy_kj_per_mol": 362.1}
{"bond": "C-C", "radicals_formed": "C[CH]CCCCCC + [CH3]", "bond_dissociation_enthalpy_kj_per_mol": 367.2}
{"bond": "C-C", "radicals_formed": "[CH2]C + [CH2]CCCC(C)C", "bond_dissociation_enthalpy_kj_per_mol": 367.6}
{"bond": "C-C", "radicals_formed": "[CH2]CCC + [CH2]CC(C)C", "bond_dissociation_enthalpy_kj_per_mol": 368.3}
{"bond": "C-C", "radicals_formed": "[CH2]CCCC + [CH2]C(C)C", "bond_dissociation_enthalpy_kj_per_mol": 368.4}
{"bond": "C-C", "radicals_formed": "[CH2]CC + [CH2]CCC(C)C", "bond_dissociation_enthalpy_kj_per_mol": 369.2}
{"bond": "C-C", "radicals_formed": "[CH3] + [CH2]CCCCC(C)C", "bond_dissociation_enthalpy_kj_per_mol": 371.6}
{"bond": "C-H", "radicals_formed": "CCCCCC[C](C)C + [H]", "bond_dissociation_enthalpy_kj_per_mol": 404.2}
{"bond": "C-H", "radicals_formed": "C[CH]CCCCC(C)C + [H]", "bond_dissociation_enthalpy_kj_per_mol": 410.5}
{"bond": "C-H", "radicals_formed": "CCC[CH]CCC(C)C + [H]", "bond_dissociation_enthalpy_kj_per_mol": 411.1}
{"bond": "C-H", "radicals_formed": "CCCC[CH]CC(C)C + [H]", "bond_dissociation_enthalpy_kj_per_mol": 411.5}
{"bond": "C-H", "radicals_formed": "CC[CH]CCCC(C)C + [H]", "bond_dissociation_enthalpy_kj_per_mol": 413.0}
{"bond": "C-H", "radicals_formed": "CCCCC[CH]C(C)C + [H]", "bond_dissociation_enthalpy_kj_per_mol": 413.1}
{"bond": "C-H", "radicals_formed": "[CH2]CCCCCC(C)C + [H]", "bond_dissociation_enthalpy_kj_per_mol": 421.8}
{"bond": "C-H", "radicals_formed": "[CH2]C(C)CCCCCC + [H]", "bond_dissociation_enthalpy_kj_per_mol": 425.7}

CCCCCCC1CC1

{"bond": "C-C", "radicals_formed": "[CH2]CCCC + [CH2]C1CC1", "bond_dissociation_enthalpy_kj_per_mol": 358.2}
{"bond": "C-C", "radicals_formed": "[CH2]C + [CH2]CCCC1CC1", "bond_dissociation_enthalpy_kj_per_mol": 367.7}
{"bond": "C-C", "radicals_formed": "[CH2]CC + [CH2]CCC1CC1", "bond_dissociation_enthalpy_kj_per_mol": 369.1}
{"bond": "C-C", "radicals_formed": "[CH2]CCC + [CH2]CC1CC1", "bond_dissociation_enthalpy_kj_per_mol": 369.2}
{"bond": "C-C", "radicals_formed": "[CH3] + [CH2]CCCCC1CC1", "bond_dissociation_enthalpy_kj_per_mol": 371.6}
{"bond": "C-H", "radicals_formed": "CCCCC[CH]C1CC1 + [H]", "bond_dissociation_enthalpy_kj_per_mol": 403.8}
{"bond": "C-C", "radicals_formed": "[CH2]CCCCC + [CH]1CC1", "bond_dissociation_enthalpy_kj_per_mol": 408.6}
{"bond": "C-H", "radicals_formed": "CC[CH]CCCC1CC1 + [H]", "bond_dissociation_enthalpy_kj_per_mol": 411.8}
{"bond": "C-H", "radicals_formed": "C[CH]CCCCC1CC1 + [H]", "bond_dissociation_enthalpy_kj_per_mol": 412.3}
{"bond": "C-H", "radicals_formed": "CCC[CH]CCC1CC1 + [H]", "bond_dissociation_enthalpy_kj_per_mol": 412.7}
{"bond": "C-H", "radicals_formed": "CCCC[CH]CC1CC1 + [H]", "bond_dissociation_enthalpy_kj_per_mol": 414.4}
{"bond": "C-H", "radicals_formed": "[CH2]CCCCCC1CC1 + [H]", "bond_dissociation_enthalpy_kj_per_mol": 424.1}
{"bond": "C-H", "radicals_formed": "CCCCCC[C]1CC1 + [H]", "bond_dissociation_enthalpy_kj_per_mol": 441.5}
{"bond": "C-H", "radicals_formed": "CCCCCCC1[CH]C1 + [H]", "bond_dissociation_enthalpy_kj_per_mol": 454.1}

CCCCCCCC

{"bond": "C-C", "radicals_formed": "[CH2]C + [CH2]CCCCC", "bond_dissociation_enthalpy_kj_per_mol": 367.3}
{"bond": "C-C", "radicals_formed": "[CH2]CCC + [CH2]CCC", "bond_dissociation_enthalpy_kj_per_mol": 368.4}
{"bond": "C-C", "radicals_formed": "[CH2]CC + [CH2]CCCC", "bond_dissociation_enthalpy_kj_per_mol": 368.8}
{"bond": "C-C", "radicals_formed": "[CH3] + [CH2]CCCCCC", "bond_dissociation_enthalpy_kj_per_mol": 372.0}
{"bond": "C-H", "radicals_formed": "CC[CH]CCCCC + [H]", "bond_dissociation_enthalpy_kj_per_mol": 411.9}
{"bond": "C-H", "radicals_formed": "C[CH]CCCCCC + [H]", "bond_dissociation_enthalpy_kj_per_mol": 411.9}
{"bond": "C-H", "radicals_formed": "CCC[CH]CCCC + [H]", "bond_dissociation_enthalpy_kj_per_mol": 412.7}
{"bond": "C-H", "radicals_formed": "[CH2]CCCCCCC + [H]", "bond_dissociation_enthalpy_kj_per_mol": 421.6}

CCCCCCON=O

{"bond": "N-O", "radicals_formed": "CCCCCC[O] + [N]=O", "bond_dissociation_enthalpy_kj_per_mol": 174.1}
{"bond": "C-O", "radicals_formed": "[CH2]CCCCC + [O]N=O", "bond_dissociation_enthalpy_kj_per_mol": 252.6}
{"bond": "C-C", "radicals_formed": "[CH2]CCCC + [CH2]ON=O", "bond_dissociation_enthalpy_kj_per_mol": 367.8}
{"bond": "C-C", "radicals_formed": "[CH2]C + [CH2]CCCON=O", "bond_dissociation_enthalpy_kj_per_mol": 370.7}
{"bond": "C-C", "radicals_formed": "[CH2]CC + [CH2]CCON=O", "bond_dissociation_enthalpy_kj_per_mol": 373.0}
{"bond": "C-C", "radicals_formed": "[CH3] + [CH2]CCCCON=O", "bond_dissociation_enthalpy_kj_per_mol": 374.6}
{"bond": "C-C", "radicals_formed": "[CH2]CCC + [CH2]CON=O", "bond_dissociation_enthalpy_kj_per_mol": 376.8}
{"bond": "C-H", "radicals_formed": "CCCCC[CH]ON=O + [H]", "bond_dissociation_enthalpy_kj_per_mol": 404.0}
{"bond": "C-H", "radicals_formed": "C[CH]CCCCON=O + [H]", "bond_dissociation_enthalpy_kj_per_mol": 413.1}
{"bond": "C-H", "radicals_formed": "CC[CH]CCCON=O + [H]", "bond_dissociation_enthalpy_kj_per_mol": 414.2}
{"bond": "C-H", "radicals_formed": "CCC[CH]CCON=O + [H]", "bond_dissociation_enthalpy_kj_per_mol": 414.8}
{"bond": "C-H", "radicals_formed": "CCCC[CH]CON=O + [H]", "bond_dissociation_enthalpy_kj_per_mol": 417.2}
{"bond": "C-H", "radicals_formed": "[CH2]CCCCCON=O + [H]", "bond_dissociation_enthalpy_kj_per_mol": 425.1}

CCCCCCS

{"bond": "C-S", "radicals_formed": "[CH2]CCCCC + [SH]", "bond_dissociation_enthalpy_kj_per_mol": 312.7}
{"bond": "C-C", "radicals_formed": "[CH2]CCCC + [CH2]S", "bond_dissociation_enthalpy_kj_per_mol": 348.0}
{"bond": "S-H", "radicals_formed": "CCCCCC[S] + [H]", "bond_dissociation_enthalpy_kj_per_mol": 363.2}
{"bond": "C-C", "radicals_formed": "[CH2]CCC + [CH2]CS", "bond_dissociation_enthalpy_kj_per_mol": 368.6}
{"bond": "C-C", "radicals_formed": "[CH2]C + [CH2]CCCS", "bond_dissociation_enthalpy_kj_per_mol": 370.1}
{"bond": "C-C", "radicals_formed": "[CH2]CC + [CH2]CCS", "bond_dissociation_enthalpy_kj_per_mol": 371.5}
{"bond": "C-C", "radicals_formed": "[CH3] + [CH2]CCCCS", "bond_dissociation_enthalpy_kj_per_mol": 374.3}
{"bond": "C-H", "radicals_formed": "CCCCC[CH]S + [H]", "bond_dissociation_enthalpy_kj_per_mol": 392.6}
{"bond": "C-H", "radicals_formed": "CCCC[CH]CS + [H]", "bond_dissociation_enthalpy_kj_per_mol": 408.7}
{"bond": "C-H", "radicals_formed": "C[CH]CCCCS + [H]", "bond_dissociation_enthalpy_kj_per_mol": 413.0}
{"bond": "C-H", "radicals_formed": "CC[CH]CCCS + [H]", "bond_dissociation_enthalpy_kj_per_mol": 413.1}
{"bond": "C-H", "radicals_formed": "CCC[CH]CCS + [H]", "bond_dissociation_enthalpy_kj_per_mol": 414.3}
{"bond": "C-H", "radicals_formed": "[CH2]CCCCCS + [H]", "bond_dissociation_enthalpy_kj_per_mol": 424.8}

CCCCCP(=O)(O)O

{"bond": "C-C", "radicals_formed": "[CH2]CC + [CH2]CP(=O)(O)O", "bond_dissociation_enthalpy_kj_per_mol": 369.7}
{"bond": "C-C", "radicals_formed": "[CH2]C + [CH2]CCP(=O)(O)O", "bond_dissociation_enthalpy_kj_per_mol": 370.9}
{"bond": "C-C", "radicals_formed": "[CH3] + [CH2]CCCP(=O)(O)O", "bond_dissociation_enthalpy_kj_per_mol": 372.3}
{"bond": "C-C", "radicals_formed": "[CH2]CCC + [CH2]P(=O)(O)O", "bond_dissociation_enthalpy_kj_per_mol": 374.4}
{"bond": "C-P", "radicals_formed": "[CH2]CCCC + O=[P](O)O", "bond_dissociation_enthalpy_kj_per_mol": 385.0}
{"bond": "C-H", "radicals_formed": "CCC[CH]CP(=O)(O)O + [H]", "bond_dissociation_enthalpy_kj_per_mol": 407.7}
{"bond": "C-H", "radicals_formed": "C[CH]CCCP(=O)(O)O + [H]", "bond_dissociation_enthalpy_kj_per_mol": 412.1}
{"bond": "C-H", "radicals_formed": "CCCC[CH]P(=O)(O)O + [H]", "bond_dissociation_enthalpy_kj_per_mol": 413.5}
{"bond": "C-H", "radicals_formed": "CC[CH]CCP(=O)(O)O + [H]", "bond_dissociation_enthalpy_kj_per_mol": 414.6}
{"bond": "C-H", "radicals_formed": "[CH2]CCCCP(=O)(O)O + [H]", "bond_dissociation_enthalpy_kj_per_mol": 422.7}
{"bond": "O-H", "radicals_formed": "CCCCCP([O])(=O)O + [H]", "bond_dissociation_enthalpy_kj_per_mol": 479.1}
{"bond": "O-P", "radicals_formed": "CCCCC[P](=O)O + [OH]", "bond_dissociation_enthalpy_kj_per_mol": 507.5}